**Enthalpies of homolysis, calculated (isolated molecules, 298.15 K, some bonds left out, machine-learned potential, ±0.02 eV)**

CNc1cccc(P(C)C)c1C=O:

bond	radicals formed	enthalpy of homolysis (eV)
C-P	CNc1cccc([P]C)c1C=O + methyl radical, [CH3]	3.069
C-N	methyl radical, [CH3] + CP(C)c1cccc([NH])c1C=O	3.405
C-P	CNc1ccc[c]c1C=O + C[P]C	3.593
C-H	CNc1cccc(P(C)C)c1[C]=O + hydrogen atom, [H]	3.887
C-H	[CH2]Nc1cccc(P(C)C)c1C=O + hydrogen atom, [H]	3.937
N-H	C[N]c1cccc(P(C)C)c1C=O + hydrogen atom, [H]	4.124
C-H	[CH2]P(C)c1cccc(NC)c1C=O + hydrogen atom, [H]	4.209
C-C	CNc1[c]c(P(C)C)ccc1 + formyl radical, [CH]=O	4.375
C-N	C[NH] + CP(C)c1ccc[c]c1C=O	4.583
C-H	CNc1c[c]cc(P(C)C)c1C=O + hydrogen atom, [H]	4.836
C-H	CNc1cc[c]c(P(C)C)c1C=O + hydrogen atom, [H]	4.858
C-H	CNc1[c]ccc(P(C)C)c1C=O + hydrogen atom, [H]	4.896

CCCOC(=O)CN:

bond	radicals formed	enthalpy of homolysis (eV)
C-H	CCCOC(=O)[CH]N + hydrogen atom, [H]	3.512
C-N	[CH2]C(=O)OCCC + amino radical, [NH2]	3.585
C-C	CCCO[C]=O + [CH2]N	3.746
C-C	ethyl radical, [CH2]C + [CH2]OC(=O)CN	3.874
C-C	methyl radical, [CH3] + [CH2]COC(=O)CN	3.937
C-H	CC[CH]OC(=O)CN + hydrogen atom, [H]	4.262
C-H	C[CH]COC(=O)CN + hydrogen atom, [H]	4.313
C-O	CCC[O] + NC[C]=O	4.318
N-H	CCCOC(=O)C[NH] + hydrogen atom, [H]	4.358
C-H	[CH2]CCOC(=O)CN + hydrogen atom, [H]	4.414

COC(=O)C(N)C(=O)OCC(C)(C)C:

bond	radicals formed	enthalpy of homolysis (eV)
C-C	COC(=O)[CH]N + CC(C)(C)CO[C]=O	3.115
C-C	CO[C]=O + CC(C)(C)COC(=O)[CH]N	3.137
C-H	COC(=O)[C](N)C(=O)OCC(C)(C)C + hydrogen atom, [H]	3.213
C-N	COC(=O)[CH]C(=O)OCC(C)(C)C + amino radical, [NH2]	3.598
C-C	COC(=O)C(N)C(=O)OC[C](C)C + methyl radical, [CH3]	3.840
C-C	[CH2]OC(=O)C(N)C(=O)OC + tert-butyl radical, C[C](C)C	3.858
C-H	COC(=O)C(N)C(=O)O[CH]C(C)(C)C + hydrogen atom, [H]	4.304
C-O	COC(=O)C(N)[C]=O + CC(C)(C)C[O]	4.320
C-H	[CH2]OC(=O)C(N)C(=O)OCC(C)(C)C + hydrogen atom, [H]	4.331
C-O	methoxy radical, C[O] + CC(C)(C)COC(=O)C(N)[C]=O	4.339
C-H	[CH2]C(C)(C)COC(=O)C(N)C(=O)OC + hydrogen atom, [H]	4.455
N-H	COC(=O)C([NH])C(=O)OCC(C)(C)C + hydrogen atom, [H]	4.456

CCC=CCC1CC1:

bond	radicals formed	enthalpy of homolysis (eV)
C-C	methyl radical, [CH3] + [CH2]C=CCC1CC1	3.247
C-H	CCC=C[CH]C1CC1 + hydrogen atom, [H]	3.630
C-C	[CH2]C=CCC + [CH]1CC1	3.633
C-H	C[CH]C=CCC1CC1 + hydrogen atom, [H]	3.679
C-C	[CH]=CCC + [CH2]C1CC1	4.263
C-C	ethyl radical, [CH2]C + [CH]=CCC1CC1	4.347
C-H	[CH2]CC=CCC1CC1 + hydrogen atom, [H]	4.404
C-H	CCC=CC[C]1CC1 + hydrogen atom, [H]	4.619
C-H	CC[C]=CCC1CC1 + hydrogen atom, [H]	4.696
C-H	CCC=[C]CC1CC1 + hydrogen atom, [H]	4.700
C-H	CCC=CCC1[CH]C1 + hydrogen atom, [H]	4.716

C=Cc1cccc(C(=O)CC(N)=O)c1:

bond	radicals formed	enthalpy of homolysis (eV)
C-C	C=Cc1cccc([C]=O)c1 + [CH2]C(N)=O	3.562
C-C	[CH2]C(=O)c1cccc(C=C)c1 + N[C]=O	3.598
C-H	C=Cc1cccc(C(=O)[CH]C(N)=O)c1 + hydrogen atom, [H]	3.981
C-C	C=Cc1c[c]ccc1 + NC(=O)C[C]=O	4.330
C-N	C=Cc1cccc(C(=O)C[C]=O)c1 + amino radical, [NH2]	4.416
C-H	C=[C]c1cccc(C(=O)CC(N)=O)c1 + hydrogen atom, [H]	4.512
C-H	[CH]=Cc1cccc(C(=O)CC(N)=O)c1 + hydrogen atom, [H]	4.843
C-H	C=Cc1[c]c(C(=O)CC(N)=O)ccc1 + hydrogen atom, [H]	4.870
C-H	C=Cc1[c]ccc(C(=O)CC(N)=O)c1 + hydrogen atom, [H]	4.888
C-H	C=Cc1c[c]cc(C(=O)CC(N)=O)c1 + hydrogen atom, [H]	4.892
C-H	C=Cc1cc[c]c(C(=O)CC(N)=O)c1 + hydrogen atom, [H]	4.896
N-H	C=Cc1cccc(C(=O)CC([NH])=O)c1 + hydrogen atom, [H]	4.991
C-C	vinyl radical, [CH]=C + NC(=O)CC(=O)c1c[c]ccc1	5.052

NCOc1cccc(CN)c1:

bond	radicals formed	enthalpy of homolysis (eV)
C-O	[CH2]N + NCc1cccc([O])c1	2.808
C-N	[CH2]c1cccc(OCN)c1 + amino radical, [NH2]	3.183
C-H	N[CH]c1cccc(OCN)c1 + hydrogen atom, [H]	3.506
C-N	amino radical, [NH2] + [CH2]Oc1cccc(CN)c1	3.872
C-C	NCOc1c[c]ccc1 + [CH2]N	4.135
C-H	N[CH]Oc1cccc(CN)c1 + hydrogen atom, [H]	4.155
N-H	[NH]Cc1cccc(OCN)c1 + hydrogen atom, [H]	4.372
C-O	NC[O] + NCc1c[c]ccc1	4.405
N-H	[NH]COc1cccc(CN)c1 + hydrogen atom, [H]	4.484
C-H	NCOc1[c]c(CN)ccc1 + hydrogen atom, [H]	4.853
C-H	NCOc1[c]ccc(CN)c1 + hydrogen atom, [H]	4.871
C-H	NCOc1c[c]cc(CN)c1 + hydrogen atom, [H]	4.877
C-H	NCOc1cc[c]c(CN)c1 + hydrogen atom, [H]	4.928